Bond lengths and angles (computed, gas phase, atoms numbered as in the SMILES, hydrogens last)

C[P@](c1coc2cncnc12)[C@@H](F)Br

bond	length (Å)
C1-P2	1.836
P2-C3	1.812
C3:C4	1.358
C4:O5	1.366
O5:C6	1.360
C6:C7	1.378
C7:N8	1.334
N8:C9	1.341
C9:N10	1.333
N10:C11	1.338
P2-C12	1.858
C12-F13	1.366
C12-Br14	1.941
C11:C3	1.447
C11:C6	1.393
C1-H15	1.088
C1-H16	1.089
C1-H17	1.089
C4-H18	1.076
C7-H19	1.081
C9-H20	1.081
C12-H21	1.087

angle	value (degrees)
C1-P2-C3	99.6
C1-P2-C12	97.8
C3-P2-C12	96.2
P2-C3-C4	124.8
P2-C3-C11	131.2
C4-C3-C11	104.0
C3-C4-O5	113.9
C4-O5-C6	105.1
O5-C6-C7	129.4
O5-C6-C11	110.8
C7-C6-C11	119.9
C6-C7-N8	118.2
C7-N8-C9	117.9
N8-C9-N10	128.1

C[P@](c1nc2nc(C#N)nc([Si](C)(C)C)c2o1)[C@H](N)F

bond	length (Å)
C1-P2	1.832
P2-C3	1.822
C3:N4	1.297
N4:C5	1.386
C5:N6	1.324
N6:C7	1.338
C7-C8	1.449
C8#N9	1.156
C7:N10	1.337
N10:C11	1.355
C11-Si12	1.899
Si12-C13	1.863
Si12-C14	1.859
Si12-C15	1.859
C11:C16	1.380
C16:O17	1.365
P2-C18	1.863
C18-N19	1.402
C18-F20	1.416
O17:C3	1.375
C16:C5	1.393
C1-H21	1.089
C1-H22	1.088
C1-H23	1.086
C13-H24	1.090
C13-H25	1.091
C13-H26	1.090
C14-H27	1.090
C14-H28	1.090
C14-H29	1.091
C15-H30	1.090
C15-H31	1.090
C15-H32	1.091
C18-H33	1.091
N19-H34	1.008
N19-H35	1.012

angle	value (degrees)
C1-P2-C3	98.8
C1-P2-C18	100.3
C3-P2-C18	97.1
P2-C3-N4	127.1
P2-C3-O17	117.2
N4-C3-O17	115.5
C3-N4-C5	104.0
N4-C5-N6	127.9
N4-C5-C16	109.0
N6-C5-C16	123.1
C5-N6-C7	112.0
N6-C7-C8	115.7
N6-C7-N10	129.2
C8-C7-N10	115.1

C[P@](c1nc2nc(C#N)nc([Si](C)(C)C)c2o1)[C@@H](N)F

bond	length (Å)
C1-P2	1.825
P2-C3	1.823
C3:N4	1.297
N4:C5	1.387
C5:N6	1.325
N6:C7	1.337
C7-C8	1.449
C8#N9	1.156
C7:N10	1.339
N10:C11	1.353
C11-Si12	1.899
Si12-C13	1.862
Si12-C14	1.858
Si12-C15	1.861
C11:C16	1.382
C16:O17	1.361
P2-C18	1.865
C18-N19	1.403
C18-F20	1.415
O17:C3	1.375
C16:C5	1.393
C1-H21	1.088
C1-H22	1.088
C1-H23	1.088
C13-H24	1.090
C13-H25	1.090
C13-H26	1.091
C14-H27	1.090
C14-H28	1.091
C14-H29	1.090
C15-H30	1.091
C15-H31	1.090
C15-H32	1.090
C18-H33	1.090
N19-H34	1.010
N19-H35	1.009

angle	value (degrees)
C1-P2-C3	98.2
C1-P2-C18	99.5
C3-P2-C18	97.3
P2-C3-N4	127.6
P2-C3-O17	116.6
N4-C3-O17	115.7
C3-N4-C5	103.7
N4-C5-N6	127.8
N4-C5-C16	109.1
N6-C5-C16	123.1
C5-N6-C7	112.0
N6-C7-C8	115.7
N6-C7-N10	129.2
C8-C7-N10	115.1

C[P@](c1ncon1)[C@H](Br)[Si@@](C)(CNO)CS(N)(=O)=O

bond	length (Å)
C1-P2	1.832
P2-C3	1.832
C3:N4	1.385
N4:C5	1.290
C5:O6	1.334
O6:N7	1.403
P2-C8	1.857
C8-Br9	1.971
C8-Si10	1.896
Si10-C11	1.856
Si10-C12	1.886
C12-N13	1.458
N13-O14	1.444
Si10-C15	1.892
C15-S16	1.762
S16-N17	1.637
S16=O18	1.430
S16=O19	1.435
N7:C3	1.308
C1-H20	1.089
C1-H21	1.088
C1-H22	1.088
C5-H23	1.077
C8-H24	1.090
C11-H25	1.091
C11-H26	1.091
C11-H27	1.091
C12-H28	1.095
C12-H29	1.094
N13-H30	1.016
O14-H31	0.960
C15-H32	1.091
C15-H33	1.090
N17-H34	1.010
N17-H35	1.022

angle	value (degrees)
C1-P2-C3	97.4
C1-P2-C8	99.9
C3-P2-C8	95.6
P2-C3-N4	125.6
P2-C3-N7	120.2
N4-C3-N7	114.1
C3-N4-C5	101.7
N4-C5-O6	114.7
C5-O6-N7	105.7
O6-N7-C3	103.8
P2-C8-Br9	104.9
P2-C8-Si10	116.2
Br9-C8-Si10	107.1
C8-Si10-C11	110.1

C[P@](c1nncc2c1CC2)[C@@H](C(N)=O)C(F)(F)F

bond	length (Å)
C1-P2	1.839
P2-C3	1.834
C3:N4	1.346
N4:N5	1.336
N5:C6	1.336
C6:C7	1.385
C7:C8	1.375
C8-C9	1.518
C9-C10	1.576
P2-C11	1.877
C11-C12	1.533
C12-N13	1.351
C12=O14	1.213
C11-C15	1.514
C15-F16	1.348
C15-F17	1.334
C15-F18	1.331
C8:C3	1.393
C10-C7	1.516
C1-H19	1.087
C1-H20	1.090
C1-H21	1.087
C6-H22	1.081
C9-H23	1.088
C9-H24	1.088
C10-H25	1.087
C10-H26	1.087
C11-H27	1.090
N13-H28	1.004
N13-H29	1.011

angle	value (degrees)
C1-P2-C3	97.9
C1-P2-C11	104.5
C3-P2-C11	98.9
P2-C3-N4	119.3
P2-C3-C8	122.8
N4-C3-C8	117.7
C3-N4-N5	122.7
N4-N5-C6	120.9
N5-C6-C7	119.4
C6-C7-C8	119.5
C6-C7-C10	146.6
C8-C7-C10	93.9
C7-C8-C9	93.7
C7-C8-C3	119.8

C[P@](c1nnco1)[C@](C#N)(OCc1cnco1)S(N)(=O)=O

bond	length (Å)
C1-P2	1.826
P2-C3	1.816
C3:N4	1.294
N4:N5	1.397
N5:C6	1.288
C6:O7	1.347
P2-C8	1.902
C8-C9	1.460
C9#N10	1.157
C8-O11	1.404
O11-C12	1.449
C12-C13	1.471
C13:C14	1.352
C14:N15	1.389
N15:C16	1.289
C16:O17	1.350
C8-S18	1.833
S18-N19	1.619
S18=O20	1.424
S18=O21	1.422
O7:C3	1.360
O17:C13	1.370
C1-H22	1.088
C1-H23	1.088
C1-H24	1.088
C6-H25	1.074
C12-H26	1.091
C12-H27	1.088
C14-H28	1.075
C16-H29	1.075
N19-H30	1.010
N19-H31	1.010

angle	value (degrees)
C1-P2-C3	97.9
C1-P2-C8	97.5
C3-P2-C8	101.4
P2-C3-N4	127.8
P2-C3-O7	119.5
N4-C3-O7	112.4
C3-N4-N5	106.3
N4-N5-C6	105.4
N5-C6-O7	113.8
C6-O7-C3	102.0
P2-C8-C9	112.6
P2-C8-O11	102.8
P2-C8-S18	110.7
C9-C8-O11	114.0